Computed conformers of C=CCC(=N)OCCCl (isolated molecules, atoms numbered as in the SMILES, hydrogens last, from a machine-learned potential, ±0.4 kJ/mol):

conformer: shape, relative energy (kJ/mol)
1: C1-C2-C3-C4 111°; C2-C3-C4-N5 -17°; C3-C4-O6-C7 177°; C4-O6-C7-C8 -77°; O6-C7-C8-Cl9 -62°, 0.00
2: C1-C2-C3-C4 -111°; C2-C3-C4-N5 17°; C3-C4-O6-C7 -174°; C4-O6-C7-C8 -82°; O6-C7-C8-Cl9 -174°, 0.21
3: C1-C2-C3-C4 -110°; C2-C3-C4-N5 17°; C3-C4-O6-C7 -176°; C4-O6-C7-C8 178°; O6-C7-C8-Cl9 -67°, 1.35
4: C1-C2-C3-C4 111°; C2-C3-C4-N5 -17°; C3-C4-O6-C7 179°; C4-O6-C7-C8 179°; O6-C7-C8-Cl9 -68°, 1.41
5: C1-C2-C3-C4 111°; C2-C3-C4-N5 -17°; C3-C4-O6-C7 177°; C4-O6-C7-C8 -180°; O6-C7-C8-Cl9 178°, 1.76